# Bonds broken and formed (calculated, isolated molecules, 298.15 K, bond dissociation enthalpies in kJ/mol, from a machine-learned potential, ±2 kJ/mol)

NCC(=S)Cc1ccco1 + N -> NC(=S)Cc1ccco1 + CN: ΔH -33.4 kJ/mol
  broken: C-C in NCC(=S)Cc1ccco1 328.0, N-H in N 448.6
  formed: C-N in NC(=S)Cc1ccco1 422.2, C-H in CN 387.8